Enthalpies of homolysis (computed, gas phase, 298.15 K, ±2 kJ/mol):

**CN(CO)C(=O)CC1CC1**

bond: radicals formed; enthalpy of homolysis (kJ/mol)
C-N: methyl radical ([CH3]) + O=C(CC1CC1)[N]CO; 374
C-N: C[N]C(=O)CC1CC1 + [CH2]O; 383
C-O: [CH2]N(C)C(=O)CC1CC1 + hydroxyl radical ([OH]); 387
C-N: C[N]CO + O=[C]CC1CC1; 384
C-C: CN([C]=O)CO + [CH2]C1CC1; 350
C-C: [CH2]C(=O)N(C)CO + [CH]1CC1; 396
C-H: [CH2]N(CO)C(=O)CC1CC1 + hydrogen atom ([H]); 387
C-H: CN([CH]O)C(=O)CC1CC1 + hydrogen atom ([H]); 388
O-H: CN(C[O])C(=O)CC1CC1 + hydrogen atom ([H]); 448
C-H: CN(CO)C(=O)[CH]C1CC1 + hydrogen atom ([H]); 378
C-H: CN(CO)C(=O)C[C]1CC1 + hydrogen atom ([H]); 444
C-H: CN(CO)C(=O)CC1[CH]C1 + hydrogen atom ([H]); 454

**COC(C#N)CN(C)C**

C-O: methyl radical ([CH3]) + CN(C)CC([O])C#N; 336
C-O: methoxy radical (C[O]) + CN(C)C[CH]C#N; 315
C-C: CO[CH]CN(C)C + [C]#N; 473
C-C: CO[CH]C#N + [CH2]N(C)C; 288
C-N: [CH2]C(C#N)OC + C[N]C; 337
C-N: C[N]CC(C#N)OC + methyl radical ([CH3]); 325
C-H: [CH2]OC(C#N)CN(C)C + hydrogen atom ([H]); 410
C-H: CO[C](C#N)CN(C)C + hydrogen atom ([H]); 356
C-H: COC(C#N)[CH]N(C)C + hydrogen atom ([H]); 380
C-H: [CH2]N(C)CC(C#N)OC + hydrogen atom ([H]); 386

**CS(=O)(=O)c1cc(C2CC2)cc(C=O)n1**

C-S: methyl radical ([CH3]) + O=Cc1cc(C2CC2)cc([S](=O)=O)n1; 306
C-S: C[S](=O)=O + O=Cc1cc(C2CC2)c[c]n1; 321
C-C: CS(=O)(=O)c1c[c]cc(C=O)n1 + [CH]1CC1; 482
C-C: CS(=O)(=O)c1cc(C2CC2)c[c]n1 + formyl radical ([CH]=O); 395
C-H: [CH2]S(=O)(=O)c1cc(C2CC2)cc(C=O)n1 + hydrogen atom ([H]); 439
C-H: CS(=O)(=O)c1[c]c(C2CC2)cc(C=O)n1 + hydrogen atom ([H]); 483
C-H: CS(=O)(=O)c1cc([C]2CC2)cc(C=O)n1 + hydrogen atom ([H]); 414
C-H: CS(=O)(=O)c1cc(C2[CH]C2)cc(C=O)n1 + hydrogen atom ([H]); 456
C-H: CS(=O)(=O)c1cc(C2CC2)[c]c(C=O)n1 + hydrogen atom ([H]); 482
C-H: CS(=O)(=O)c1cc(C2CC2)cc([C]=O)n1 + hydrogen atom ([H]); 391

**C=CN1CCN(C2CC2)CC1**

C-N: vinyl radical ([CH]=C) + C1CN(C2CC2)CC[N]1; 407
C-N: C=CN1CC[N]CC1 + [CH]1CC1; 387
C-H: [CH]=CN1CCN(C2CC2)CC1 + hydrogen atom ([H]); 470
C-H: C=[C]N1CCN(C2CC2)CC1 + hydrogen atom ([H]); 449
C-H: C=CN1[CH]CN(C2CC2)CC1 + hydrogen atom ([H]); 386
C-H: C=CN1C[CH]N(C2CC2)CC1 + hydrogen atom ([H]); 393
C-H: C=CN1CCN([C]2CC2)CC1 + hydrogen atom ([H]); 418
C-H: C=CN1CCN(C2[CH]C2)CC1 + hydrogen atom ([H]); 458

**CC(=O)NCC(=O)c1cccc(C(F)(F)F)c1**

C-C: methyl radical ([CH3]) + O=[C]NCC(=O)c1cccc(C(F)(F)F)c1; 374
C-N: acetyl radical (C[C]=O) + [NH]CC(=O)c1cccc(C(F)(F)F)c1; 408
C-N: CC([NH])=O + [CH2]C(=O)c1cccc(C(F)(F)F)c1; 381
C-C: [CH2]NC(C)=O + O=[C]c1cccc(C(F)(F)F)c1; 333
C-C: CC(=O)NC[C]=O + FC(F)(F)c1c[c]ccc1; 420
C-C: CC(=O)NCC(=O)c1c[c]ccc1 + F[C](F)F; 458
C-F: CC(=O)NCC(=O)c1cccc([C](F)F)c1 + fluorine atom ([F]); 498
C-H: [CH2]C(=O)NCC(=O)c1cccc(C(F)(F)F)c1 + hydrogen atom ([H]); 412
N-H: CC(=O)[N]CC(=O)c1cccc(C(F)(F)F)c1 + hydrogen atom ([H]); 457
C-H: CC(=O)N[CH]C(=O)c1cccc(C(F)(F)F)c1 + hydrogen atom ([H]); 336
C-H: CC(=O)NCC(=O)c1[c]ccc(C(F)(F)F)c1 + hydrogen atom ([H]); 472
C-H: CC(=O)NCC(=O)c1c[c]cc(C(F)(F)F)c1 + hydrogen atom ([H]); 475
C-H: CC(=O)NCC(=O)c1cc[c]c(C(F)(F)F)c1 + hydrogen atom ([H]); 479
C-H: CC(=O)NCC(=O)c1[c]c(C(F)(F)F)ccc1 + hydrogen atom ([H]); 476

**CCOC(=O)NCC1CC1**

C-C: methyl radical ([CH3]) + [CH2]OC(=O)NCC1CC1; 376
C-O: ethyl radical ([CH2]C) + [O]C(=O)NCC1CC1; 373
C-O: CC[O] + O=[C]NCC1CC1; 415
C-N: CCO[C]=O + [NH]CC1CC1; 424
C-N: CCOC([NH])=O + [CH2]C1CC1; 391
C-C: [CH2]NC(=O)OCC + [CH]1CC1; 388
C-H: [CH2]COC(=O)NCC1CC1 + hydrogen atom ([H]); 431
C-H: C[CH]OC(=O)NCC1CC1 + hydrogen atom ([H]); 408
N-H: CCOC(=O)[N]CC1CC1 + hydrogen atom ([H]); 449
C-H: CCOC(=O)N[CH]C1CC1 + hydrogen atom ([H]); 388
C-H: CCOC(=O)NC[C]1CC1 + hydrogen atom ([H]); 446
C-H: CCOC(=O)NCC1[CH]C1 + hydrogen atom ([H]); 455

**C1CCC2c3snnc3CC2C1**

C-H: [CH]1CCC2c3snnc3CC2C1 + hydrogen atom ([H]); 416
C-H: [CH]1CCC2Cc3nnsc3C2C1 + hydrogen atom ([H]); 417
C-H: [CH]1CCCC2Cc3nnsc3C12 + hydrogen atom ([H]); 413
C-H: C1CCC2Cc3nnsc3[C]2C1 + hydrogen atom ([H]); 342
C-H: [CH]1c2nnsc2C2CCCCC12 + hydrogen atom ([H]); 383
C-H: C1CCC2[C](C1)Cc1nnsc12 + hydrogen atom ([H]); 397
C-H: [CH]1CCCC2c3snnc3CC12 + hydrogen atom ([H]); 411